Enthalpies of isomers of C8H10ClF3 (calculated, gas phase, 298.15 K, ±0.9 kJ/mol)

| isomer | ΔH relative to the lowest isomer listed (kJ/mol) |
| --- | --- |
| FC(F)(F)[C@H]1CCC=C[C@@H]1CCl | 0 |
| FC(F)(F)[C@H]1CCC=C[C@H]1CCl | 5 |